Isomers (computed, gas phase, 298.15 K):

**C2H7NO3Si (±0.014 eV)**

isomer: ΔH relative to the lowest isomer listed (eV)
- NCO[SiH2]C(=O)O: 0.000
- O=[N+]([O-])COC[SiH3]: 4.891
- O=[N+]([O-])OCC[SiH3]: 5.300
- C[C@H]([SiH3])O[N+](=O)[O-]: 5.385

**C15H28N6O2S (±0.04 eV)**

- CN[C@H](O)[C@@H](CCc1cc(SC)[nH]n1)[C@@]1(NC(C)=O)CCNCN1: 0.000
- CO[C@]1(C(C)(C)CSC)NCCCC[C@H]1Cn1nnc(/C=N/O)n1: 3.219

**C13H16 (±0.01 eV)**

- C=CC[C@H]1CC[C@@H]1c1ccccc1: 0.000
- C=CC[C@H]1CC[C@H]1c1ccccc1: 0.060

**C7H16O3SSi (±0.01 eV)**

- C[Si](C)(C)/C=C/[C@H](O)S(C)(=O)=O: 0.000
- C[Si](C)(C)/C=C\[C@H](O)S(C)(=O)=O: 0.026